# Reaction enthalpies from bond strengths, calculated (gas phase, 298.15 K, bond dissociation enthalpies in kJ/mol, from a machine-learned potential, ±2 kJ/mol)

Brc1ncc(C2CC2)cn1 + ClCl -> Cl + ClC1(c2cnc(Br)nc2)CC1; broken H-C in Brc1ncc(C2CC2)cn1 410.6, Cl-Cl in ClCl 242.0; formed H-Cl in Cl 431.1, C-Cl in ClC1(c2cnc(Br)nc2)CC1 335.3; ΔH 652.6 - 766.4 = -113.8 kJ/mol